## Bond dissociation enthalpy by substituent, computed (gas phase, 298.15 K, from a machine-learned potential, ±0.02 eV)

| substituent | molecule | product | bond dissociation enthalpy (eV) |
| --- | --- | --- | --- |
| formyl | O=CCNC(=O)NCCc1ccccc1 | O=CCNC(=O)N[CH]Cc1ccccc1 + [H] | 4.058 |
| cyclopropyl | O=C(NCCc1ccccc1)NCC1CC1 | O=C(N[CH]Cc1ccccc1)NCC1CC1 + [H] | 4.059 |
| aminomethyl | NCCNC(=O)NCCc1ccccc1 | NCCNC(=O)N[CH]Cc1ccccc1 + [H] | 4.087 |
| acetoxy | CC(=O)OCNC(=O)NCCc1ccccc1 | CC(=O)OCNC(=O)N[CH]Cc1ccccc1 + [H] | 4.093 |
| tert-butyl | CC(C)(C)CNC(=O)NCCc1ccccc1 | CC(C)(C)CNC(=O)N[CH]Cc1ccccc1 + [H] | 4.094 |
| H | CNC(=O)NCCc1ccccc1 | CNC(=O)N[CH]Cc1ccccc1 + [H] | 4.095 |
| methyl | CCNC(=O)NCCc1ccccc1 | CCNC(=O)N[CH]Cc1ccccc1 + [H] | 4.095 |
| ethyl | CCCNC(=O)NCCc1ccccc1 | CCCNC(=O)N[CH]Cc1ccccc1 + [H] | 4.095 |
| ethynyl | C#CCNC(=O)NCCc1ccccc1 | C#CCNC(=O)N[CH]Cc1ccccc1 + [H] | 4.097 |
| bromo | O=C(NCBr)NCCc1ccccc1 | O=C(N[CH]Cc1ccccc1)NCBr + [H] | 4.101 |
| vinyl | C=CCNC(=O)NCCc1ccccc1 | C=CCNC(=O)N[CH]Cc1ccccc1 + [H] | 4.102 |
| hydroxymethyl | O=C(NCCO)NCCc1ccccc1 | O=C(N[CH]Cc1ccccc1)NCCO + [H] | 4.105 |
| isopropyl | CC(C)CNC(=O)NCCc1ccccc1 | CC(C)CNC(=O)N[CH]Cc1ccccc1 + [H] | 4.112 |
| chloro | O=C(NCCl)NCCc1ccccc1 | O=C(N[CH]Cc1ccccc1)NCCl + [H] | 4.122 |
| acetamido | CC(=O)NCNC(=O)NCCc1ccccc1 | CC(=O)NCNC(=O)N[CH]Cc1ccccc1 + [H] | 4.132 |
| amino | NCNC(=O)NCCc1ccccc1 | NCNC(=O)N[CH]Cc1ccccc1 + [H] | 4.141 |
| carbamoyl | NC(=O)CNC(=O)NCCc1ccccc1 | NC(=O)CNC(=O)N[CH]Cc1ccccc1 + [H] | 4.141 |
| carboxy | O=C(O)CNC(=O)NCCc1ccccc1 | O=C(O)CNC(=O)N[CH]Cc1ccccc1 + [H] | 4.144 |
| nitro | O=C(NCCc1ccccc1)NC[N+](=O)[O-] | O=C(N[CH]Cc1ccccc1)NC[N+](=O)[O-] + [H] | 4.166 |
| dimethylamino | CN(C)CNC(=O)NCCc1ccccc1 | CN(C)CNC(=O)N[CH]Cc1ccccc1 + [H] | 4.207 |

| substituent | molecule | product | bond dissociation enthalpy (eV) |
| --- | --- | --- | --- |
| trimethylsilyl | CC#CC[SiH2][Si](C)(C)C | [CH2]C#CC + C[Si](C)(C)[SiH2] | 3.179 |
| vinyl | C=C[SiH2]CC#CC | C=C[SiH2] + [CH2]C#CC | 3.287 |
| H | CC#CC[SiH3] | [CH2]C#CC + [SiH3] | 3.288 |
| dimethylamino | CC#CC[SiH2]N(C)C | [CH2]C#CC + CN(C)[SiH2] | 3.301 |
| methoxycarbonyl | CC#CC[SiH2]C(=O)OC | [CH2]C#CC + COC(=O)[SiH2] | 3.326 |
| 2-hydroxyethyl | CC#CC[SiH2]CCO | [CH2]C#CC + OCC[SiH2] | 3.453 |